**Computed proton affinities of CC(C)(C)CNC(=O)c1cccc(C=O)c1 (isolated molecules, 298.15 K, machine-learned potential, ±3 kJ/mol)**

{"ion_formed": "CC(C)(C)CNC(=[OH+])c1cccc(C=O)c1", "atom": "O", "proton_affinity_kj_per_mol": 906}
{"ion_formed": "CC(C)(C)CNC(=O)c1cccc(C=[OH+])c1", "atom": "O", "proton_affinity_kj_per_mol": 832}